Snowman cut from silver, Ag32, heated, 1.5 ps at each temperature, calculated

temperature (K),bonds left from before heating,pieces,outcome
300,100%,1,bends but holds
700,100%,1,bends but holds
1100,95%,1,bends but holds
1600,70%,1,loses its order
2200,48%,1,loses its order and draws into a ball

Relaxed (Å):
Ag (-4.25, -2.15, -1.79); Ag (-4.42, -2.60, 2.67); Ag (-4.35, -0.53, 0.54); Ag (-1.58, -3.09, -1.98); Ag (-1.61, -2.93, 2.86); Ag (-2.82, -2.79, 0.44); Ag (-3.02, -2.19, 5.08); Ag (-1.76, -1.54, 7.45); Ag (-0.08, -0.32, 9.42); Ag (-2.17, -0.52, -1.13); Ag (-2.87, -0.39, 2.88); Ag (-2.58, 0.48, 5.59); Ag (-2.06, 1.15, 8.16); Ag (-2.23, 1.42, 0.91); Ag (-0.85, 2.69, 6.14); Ag (-0.17, -3.48, 0.51); Ag (0.49, -1.42, -1.32); Ag (1.11, -2.92, 3.07); Ag (-0.37, -3.04, 5.46); Ag (0.95, -2.27, 7.73); Ag (-0.38, -0.76, 1.27); Ag (-0.42, -0.63, 4.10); Ag (0.30, 0.26, 6.78); Ag (0.41, 2.30, 8.61); Ag (-0.19, 1.33, -0.89); Ag (-1.50, 1.97, 3.54); Ag (1.17, 1.58, 4.53); Ag (2.31, -2.31, 0.67); Ag (2.13, 0.35, 0.06); Ag (2.07, -0.33, 2.73); Ag (1.97, -1.38, 5.27); Ag (0.54, 1.89, 1.77)